## Calculated reaction energies (isolated molecules, 298.15 K, ±2 kJ/mol)

reaction: type, ΔH (kJ/mol)
CCC(=O)NCc1ccccc1 + chlorine (ClCl) → CCC(=O)NCc1ccc(Cl)cc1 + hydrogen chloride (Cl): chlorination of the aromatic ring, -123
CCC(=O)NCc1ccccc1 + methane (C) → ethane (CC) + CC(=O)NCc1ccccc1: exchange of groups with methane, 11
CCCC(=O)NC + chlorine (ClCl) → CCCC(=O)NCCl + hydrogen chloride (Cl): chlorination of a saturated carbon, -125
CCCC(=O)NC + methane (C) → butane (CCCC) + CNC=O: exchange of groups with methane, 37
CCCC(=O)NCC + chlorine (ClCl) → CCNC(=O)C(Cl)CC + hydrogen chloride (Cl): chlorination of a saturated carbon, -128
CCCC(=O)NCC + methane (C) → propane (CCC) + CCNC(C)=O: exchange of groups with methane, 13